# Calculated electron affinities of radicals (gas phase, 298.15 K, machine-learned potential, ±0.02 eV)

radical	anion	electron affinity (eV)
N#C[CH]OC(=O)C(O)c1ccccc1	N#C[CH-]OC(=O)C(O)c1ccccc1	2.099
N#CCOC(=O)[C](O)c1ccccc1	N#CCOC(=O)[C-](O)c1ccccc1	2.044
N#CCOC(=O)C([O])c1ccccc1	N#CCOC(=O)C([O-])c1ccccc1	3.028
[O-][O+]=C[C](F)F	[O-][O+]=C[C-](F)F	1.947
C=CC[N]C(=O)OCC(C)(C)C	C=CC[N-]C(=O)OCC(C)(C)C	2.808
[S]CSCc1ccncc1	[S-]CSCc1ccncc1	2.707
C=CC=C[C](C=O)CO	C=CC=C[C-](C=O)CO	2.308
C=CC=CC(C=O)C[O]	C=CC=CC(C=O)C[O-]	2.540
[C]#CCCC(CCO)OC(C)=O	[C-]#CCCC(CCO)OC(C)=O	3.194
C#CCCC(CC[O])OC(C)=O	C#CCCC(CC[O-])OC(C)=O	2.249
C#CCCC(CCO)OC([CH2])=O	C#CCCC(CCO)OC([CH2-])=O	2.291
CON1CCC([S])C1	CON1CCC([S-])C1	2.212
C=C[C](N)C(=O)OCc1ccccc1	C=C[C-](N)C(=O)OCc1ccccc1	1.419
C=CC([NH])C(=O)OCc1ccccc1	C=CC([NH-])C(=O)OCc1ccccc1	1.531
COC(=O)[C]1CCCCCC1N(C)C	COC(=O)[C-]1CCCCCC1N(C)C	1.578